**Conformers (calculated, gas phase, atoms numbered as in the SMILES, hydrogens last, ±0.1 kcal/mol)**

**O=C(O[C@@H]1C[C@H](C#Cc2ccccc2)CCO1)c1nnno1**

conformer	shape	energy above the lowest (kcal/mol)
1	O1-C2-O3-C4 -6°; C2-O3-C4-C5 -72°; O1-C2-C18-N19 177°	0.00
2	O1-C2-O3-C4 5°; C2-O3-C4-C5 -161°; O1-C2-C18-N19 178°; O3 on C4 equatorial; C7 on C6 equatorial	0.31
3	O1-C2-O3-C4 5°; C2-O3-C4-C5 -160°; O1-C2-C18-N19 2°; O3 on C4 equatorial; C7 on C6 equatorial	0.72
4	O1-C2-O3-C4 1°; C2-O3-C4-C5 -85°; O1-C2-C18-N19 178°; O3 on C4 equatorial; C7 on C6 equatorial	1.51
5	O1-C2-O3-C4 1°; C2-O3-C4-C5 -85°; O1-C2-C18-N19 1°; O3 on C4 equatorial; C7 on C6 equatorial	1.73

**N#Cc1ccc(C2=C[C@@H]2Oc2ccccc2)cc1**

conformer	shape	energy above the lowest (kcal/mol)
1	C5-C6-C7-C8 178°; C8-C9-O10-C11 88°; C9-O10-C11-C12 -3°	0.00
2	C5-C6-C7-C8 165°; C8-C9-O10-C11 -159°; C9-O10-C11-C12 2°	0.06
3	C5-C6-C7-C8 -13°; C8-C9-O10-C11 -157°; C9-O10-C11-C12 -2°	0.06
4	C5-C6-C7-C8 -7°; C8-C9-O10-C11 -159°; C9-O10-C11-C12 179°	0.14

**N#Cc1c(F)nc(C(=O)OCC(=O)Oc2cccs2)n1C(F)F**

conformer	shape	energy above the lowest (kcal/mol)
1	N6-C7-C8-O9 171°; C7-C8-O10-C11 -175°; C8-O10-C11-C12 73°; O10-C11-C12-O13 -1°; C11-C12-O14-C15 179°	0.00
2	N6-C7-C8-O9 -170°; C7-C8-O10-C11 177°; C8-O10-C11-C12 -72°; O10-C11-C12-O13 -1°; C11-C12-O14-C15 178°	0.04
3	N6-C7-C8-O9 171°; C7-C8-O10-C11 -176°; C8-O10-C11-C12 71°; O10-C11-C12-O13 3°; C11-C12-O14-C15 -179°	0.05
4	N6-C7-C8-O9 172°; C7-C8-O10-C11 -177°; C8-O10-C11-C12 68°; O10-C11-C12-O13 -170°; C11-C12-O14-C15 -176°	0.76
5	N6-C7-C8-O9 -177°; C7-C8-O10-C11 177°; C8-O10-C11-C12 -70°; O10-C11-C12-O13 173°; C11-C12-O14-C15 177°	0.78

**NC(=O)c1c[nH]c(Cc2ccccc2)n1**

conformer	shape	energy above the lowest (kcal/mol)
1	H16-N1-C2-O3 177°; N1-C2-C4-C5 -178°; N6-C7-C8-C9 25°; C7-C8-C9-C10 80°	0.00
2	H16-N1-C2-O3 3°; N1-C2-C4-C5 -179°; N6-C7-C8-C9 -21°; C7-C8-C9-C10 100°	0.01
3	H16-N1-C2-O3 -178°; N1-C2-C4-C5 179°; N6-C7-C8-C9 -29°; C7-C8-C9-C10 104°	0.01
4	H16-N1-C2-O3 1°; N1-C2-C4-C5 179°; N6-C7-C8-C9 -30°; C7-C8-C9-C10 -79°	0.02

**C=C[C@@H]1CN[C@@](Oc2ccc3nn[nH]c3c2)([C@H](C)CNO)C1**

conformer	shape	energy above the lowest (kcal/mol)
1	C1-C2-C3-C4 -121°; N5-C6-O7-C8 -54°; C6-O7-C8-C9 -108°; N5-C6-C17-C18 64°; C6-C17-C19-N20 -86°	0.00
2	C1-C2-C3-C4 -122°; N5-C6-O7-C8 -57°; C6-O7-C8-C9 -109°; N5-C6-C17-C18 -169°; C6-C17-C19-N20 -160°	0.26
3	C1-C2-C3-C4 124°; N5-C6-O7-C8 72°; C6-O7-C8-C9 -40°; N5-C6-C17-C18 -177°; C6-C17-C19-N20 -79°	0.52
4	C1-C2-C3-C4 7°; N5-C6-O7-C8 56°; C6-O7-C8-C9 175°; N5-C6-C17-C18 180°; C6-C17-C19-N20 -119°; hydrogen bond N5-H···O21 2.16 Å	1.33
5	C1-C2-C3-C4 106°; N5-C6-O7-C8 70°; C6-O7-C8-C9 -25°; N5-C6-C17-C18 173°; C6-C17-C19-N20 -77°; hydrogen bond N20-H···N5 2.16 Å	1.48

**CC(=O)C[C@@H]1C(=O)N[C@@H]1CCO**

conformer	shape	energy above the lowest (kcal/mol)
1	C1-C2-C4-C5 172°; C2-C4-C5-C6 177°; N8-C9-C10-C11 75°; C9-C10-C11-O12 -61°; C10-C11-O12-H25 -178°	0.00
2	C1-C2-C4-C5 172°; C2-C4-C5-C6 177°; N8-C9-C10-C11 72°; C9-C10-C11-O12 -62°; C10-C11-O12-H25 -72°	0.65
3	C1-C2-C4-C5 178°; C2-C4-C5-C6 176°; N8-C9-C10-C11 72°; C9-C10-C11-O12 -61°; C10-C11-O12-H25 -71°	0.67
4	C1-C2-C4-C5 103°; C2-C4-C5-C6 -80°; N8-C9-C10-C11 77°; C9-C10-C11-O12 -59°; C10-C11-O12-H25 -180°	1.47